# Tautomeric equilibria (computed, gas phase, 298.15 K, machine-learned potential, ±0.5 kcal/mol)

tautomer A,tautomer B,ΔH (A to B) (kcal/mol),ΔG (A to B) (kcal/mol)
C=CCSC=CCC(=C)O,C=CCSC=CCC(C)=O,-12.7,-13.1
C=CCSC=CC=C(C)O,C=CCSC=CCC(C)=O,-6.9,-6.8